Bond lengths and angles, computed (isolated molecules, atoms numbered as in the SMILES, hydrogens last)

Oc1n[nH]nc1CO[C@@H]1CC[C@@H]2CC[C@@H]2C1

bond: length (Å)
- O1-C2: 1.342
- C2:N3: 1.323
- N3:N4: 1.333
- N4:N5: 1.321
- N5:C6: 1.332
- C6-C7: 1.491
- C7-O8: 1.424
- O8-C9: 1.438
- C9-C10: 1.525
- C10-C11: 1.524
- C11-C12: 1.527
- C12-C13: 1.546
- C13-C14: 1.548
- C14-C15: 1.547
- C15-C16: 1.519
- C6:C2: 1.406
- C16-C9: 1.521
- C15-C12: 1.551
- O1-H17: 0.968
- N4-H18: 1.002
- C7-H19: 1.090
- C7-H20: 1.092
- C9-H21: 1.095
- C10-H22: 1.091
- C10-H23: 1.094
- C11-H24: 1.091
- C11-H25: 1.092
- C12-H26: 1.091
- C13-H27: 1.089
- C13-H28: 1.089
- C14-H29: 1.088
- C14-H30: 1.088
- C15-H31: 1.092
- C16-H32: 1.094
- C16-H33: 1.092

angle: value (degrees)
- O1-C2-N3: 122.1
- O1-C2-C6: 128.3
- N3-C2-C6: 109.6
- C2-N3-N4: 102.3
- N3-N4-N5: 116.9
- N4-N5-C6: 103.2
- N5-C6-C7: 125.7
- N5-C6-C2: 108.0
- C7-C6-C2: 126.3
- C6-C7-O8: 109.4
- C7-O8-C9: 112.9
- O8-C9-C10: 110.4
- O8-C9-C16: 108.5
- C10-C9-C16: 111.0

Oc1nc(/C(=C/OC(F)(F)F)NNC(F)(F)F)nc2scnc12

bond: length (Å)
- O1-C2: 1.329
- C2:N3: 1.314
- N3:C4: 1.351
- C4-C5: 1.472
- C5=C6: 1.338
- C6-O7: 1.384
- O7-C8: 1.351
- C8-F9: 1.332
- C8-F10: 1.315
- C8-F11: 1.331
- C5-N12: 1.405
- N12-N13: 1.409
- N13-C14: 1.409
- C14-F15: 1.330
- C14-F16: 1.329
- C14-F17: 1.350
- C4:N18: 1.328
- N18:C19: 1.339
- C19:S20: 1.727
- S20:C21: 1.741
- C21:N22: 1.295
- N22:C23: 1.375
- C23:C2: 1.407
- C23:C19: 1.393
- O1-H24: 0.965
- C6-H25: 1.076
- N12-H26: 1.007
- N13-H27: 1.012
- C21-H28: 1.079

angle: value (degrees)
- O1-C2-N3: 119.2
- O1-C2-C23: 119.8
- N3-C2-C23: 121.1
- C2-N3-C4: 118.5
- N3-C4-C5: 116.4
- N3-C4-N18: 126.3
- C5-C4-N18: 117.3
- C4-C5-C6: 119.6
- C4-C5-N12: 118.5
- C6-C5-N12: 121.4
- C5-C6-O7: 118.1
- C6-O7-C8: 115.4
- O7-C8-F9: 111.9
- O7-C8-F10: 107.8

Oc1nc(/C(=C\OC(F)(F)F)NNC(F)(F)F)nc2scnc12

bond: length (Å)
- O1-C2: 1.332
- C2:N3: 1.313
- N3:C4: 1.354
- C4-C5: 1.475
- C5=C6: 1.339
- C6-O7: 1.380
- O7-C8: 1.346
- C8-F9: 1.318
- C8-F10: 1.336
- C8-F11: 1.333
- C5-N12: 1.413
- N12-N13: 1.404
- N13-C14: 1.410
- C14-F15: 1.329
- C14-F16: 1.348
- C14-F17: 1.326
- C4:N18: 1.329
- N18:C19: 1.331
- C19:S20: 1.732
- S20:C21: 1.738
- C21:N22: 1.298
- N22:C23: 1.374
- C23:C2: 1.401
- C23:C19: 1.390
- O1-H24: 0.966
- C6-H25: 1.078
- N12-H26: 1.014
- N13-H27: 1.010
- C21-H28: 1.079

angle: value (degrees)
- O1-C2-N3: 117.9
- O1-C2-C23: 121.6
- N3-C2-C23: 120.5
- C2-N3-C4: 118.1
- N3-C4-C5: 114.2
- N3-C4-N18: 126.9
- C5-C4-N18: 118.9
- C4-C5-C6: 126.0
- C4-C5-N12: 113.0
- C6-C5-N12: 121.0
- C5-C6-O7: 122.3
- C6-O7-C8: 114.5
- O7-C8-F9: 107.8
- O7-C8-F10: 112.4

Oc1nc(C(F)(F)F)[nH]c1F

bond: length (Å)
- O1-C2: 1.345
- C2:N3: 1.360
- N3:C4: 1.313
- C4-C5: 1.491
- C5-F6: 1.344
- C5-F7: 1.330
- C5-F8: 1.330
- C4:N9: 1.355
- N9:C10: 1.368
- C10-F11: 1.319
- C10:C2: 1.365
- O1-H12: 0.961
- N9-H13: 1.005

angle: value (degrees)
- O1-C2-N3: 123.2
- O1-C2-C10: 127.2
- N3-C2-C10: 109.6
- C2-N3-C4: 105.6
- N3-C4-C5: 125.5
- N3-C4-N9: 112.3
- C5-C4-N9: 122.2
- C4-C5-F6: 109.2
- C4-C5-F7: 112.2
- C4-C5-F8: 112.3
- F6-C5-F7: 107.7
- F6-C5-F8: 107.7
- F7-C5-F8: 107.4
- C4-N9-C10: 105.8

Oc1nc([C@@H](O)[C@@H]2C[C@@H]3OCN[C@H]23)cs1

bond: length (Å)
- O1-C2: 1.341
- C2:N3: 1.291
- N3:C4: 1.385
- C4-C5: 1.496
- C5-O6: 1.410
- C5-C7: 1.524
- C7-C8: 1.549
- C8-C9: 1.541
- C9-O10: 1.422
- O10-C11: 1.404
- C11-N12: 1.466
- N12-C13: 1.472
- C4:C14: 1.355
- C14:S15: 1.728
- S15:C2: 1.724
- C13-C7: 1.551
- C13-C9: 1.542
- O1-H16: 0.964
- C5-H17: 1.099
- O6-H18: 0.972
- C7-H19: 1.089
- C8-H20: 1.086
- C8-H21: 1.088
- C9-H22: 1.089
- C11-H23: 1.099
- C11-H24: 1.087
- N12-H25: 1.012
- C13-H26: 1.091
- C14-H27: 1.075

angle: value (degrees)
- O1-C2-N3: 124.4
- O1-C2-S15: 119.1
- N3-C2-S15: 116.5
- C2-N3-C4: 109.5
- N3-C4-C5: 118.7
- N3-C4-C14: 115.8
- C5-C4-C14: 125.5
- C4-C5-O6: 107.9
- C4-C5-C7: 109.8
- O6-C5-C7: 112.5
- C5-C7-C8: 117.8
- C5-C7-C13: 118.6
- C8-C7-C13: 89.6
- C7-C8-C9: 89.1